Enthalpies of isomers (calculated, isolated molecules, 298.15 K)

C6H12O3S (±0.8 kJ/mol)

isomer                       ΔH relative to the lowest isomer listed (kJ/mol)
CCC[C@@H](C(=O)O)[S@](C)=O   2.5
CCC[C@@H](C(=O)O)[S@@](C)=O  0.0

C9H14OS (±0.9 kJ/mol)

isomer                       ΔH relative to the lowest isomer listed (kJ/mol)
CS[C@@H]1C=CCC[C@@H]1C(C)=O  4.2
CS[C@@H]1C=CCC[C@H]1C(C)=O   0.0

C13H19ClN4OS (±1.3 kJ/mol)

isomer                                           ΔH relative to the lowest isomer listed (kJ/mol)
CCN(C(=O)Nc1sncc1Cl)[C@@H]1C[C@H]2CCC[C@@H]2N1   57.2
CCN(C(=O)Nc1sncc1Cl)[C@@H]1C[C@@H]2CCC[C@H]2N1   50.7
CCN(C(=O)Nc1sncc1Cl)[C@@H]1C[C@H]2CCC[C@H]2N1    6.0
CCN(C(=O)Nc1sncc1Cl)[C@@H]1C[C@@H]2CCC[C@@H]2N1  0.0

C17H22O2S2 (±1.3 kJ/mol)

isomer                                           ΔH relative to the lowest isomer listed (kJ/mol)
COC(=O)/C(=C\[C@@H]1CS[C@@H]1S)c1ccccc1C(C)(C)C  15.6
COC(=O)/C(=C\[C@@H]1CS[C@H]1S)c1ccccc1C(C)(C)C   11.7
COC(=O)/C(=C/[C@@H]1CS[C@@H]1S)c1ccccc1C(C)(C)C  10.2
COC(=O)/C(=C/[C@@H]1CS[C@H]1S)c1ccccc1C(C)(C)C   0.0

C12H15ClO2 (±3 kJ/mol)

isomer                                ΔH relative to the lowest isomer listed (kJ/mol)
COc1ccc(CC[C@@H](Cl)[C@@H]2CO2)cc1    226.4
CO[C@@](O)(CC1CC1)c1ccc(Cl)cc1        178.4
O[C@@H](Cc1ccc(Cl)cc1)[C@@H](O)C1CC1  160.9
C=CC[C@@H](O)[C@@H](O)Cc1ccc(Cl)cc1   136.8
C=C(C)[C@@H](O)[C@H](O)Cc1ccc(Cl)cc1  127.3
O=C(CCCl)C[C@@H](O)Cc1ccccc1          73.6
O=C(CCc1ccccc1)C[C@@H](O)CCl          70.5
Cc1ccc(C[C@@H](C)OC(=O)CCl)cc1        37.7
CC(=O)OCC[C@@H](Cl)Cc1ccccc1          25.9
CC[C@@H](C)OC(=O)Cc1ccc(Cl)cc1        25.0
CC(=O)O[C@@H](CCl)Cc1ccc(C)cc1        17.9
O=C(O)C[C@@H](Cl)CCCc1ccccc1          0.0

C12H13ClN6O4S (±1.4 kJ/mol)

isomer                                            ΔH relative to the lowest isomer listed (kJ/mol)
CSCCc1nc(C#N)nc(C(=O)[C@@H](/C=N\O)NO/C=N/O)c1Cl  12.6
CSCCc1nc(C#N)nc(C(=O)[C@@H](/C=N/O)NO/C=N\O)c1Cl  7.8
CSCCc1nc(C#N)nc(C(=O)[C@@H](/C=N/O)NO/C=N/O)c1Cl  7.3
CSCCc1nc(C#N)nc(C(=O)[C@@H](/C=N\O)NO/C=N\O)c1Cl  0.0